# Computed acidities (gas phase, 298.15 K, ±0.5 kcal/mol)

## CC(=O)OC(C)C(C)(C)C

{"ion_formed": "[CH2-]C(=O)OC(C)C(C)(C)C", "atom": "C", "deprotonation_enthalpy_kcal_per_mol": 370.9}

## COC(=O)C=CC(=O)O

{"ion_formed": "COC(=O)C=CC(=O)[O-]", "atom": "O", "deprotonation_enthalpy_kcal_per_mol": 336.7}